Enthalpies of homolysis (calculated, gas phase, 298.15 K, some bonds left out, ±2 kJ/mol)

CC(=O)Oc1coc(C=O)n1:

bond: radicals formed; enthalpy of homolysis (kJ/mol)
C-H: CC(=O)Oc1[c]oc(C=O)n1 + [H] (hydrogen atom); 513.5
C-O: CC([O])=O + O=Cc1n[c]co1; 445.3
C-C: CC(=O)Oc1co[c]n1 + [CH]=O (formyl radical); 430.2
C-H: [CH2]C(=O)Oc1coc(C=O)n1 + [H] (hydrogen atom); 411.1
C-C: [CH3] (methyl radical) + O=[C]Oc1coc(C=O)n1; 406.6
C-H: CC(=O)Oc1coc([C]=O)n1 + [H] (hydrogen atom); 390.1
C-O: C[C]=O (acetyl radical) + [O]c1coc(C=O)n1; 310.9

CSCOC(=O)C(O)S:

O-H: CSCOC(=O)C([O])S + [H] (hydrogen atom); 443.3
C-O: CSC[O] + O=[C]C(O)S; 410.4
C-H: CS[CH]OC(=O)C(O)S + [H] (hydrogen atom); 404.6
C-H: [CH2]SCOC(=O)C(O)S + [H] (hydrogen atom); 395.0
S-H: CSCOC(=O)C(O)[S] + [H] (hydrogen atom); 369.5
C-C: CSCO[C]=O + O[CH]S; 354.8
C-H: CSCOC(=O)[C](O)S + [H] (hydrogen atom); 344.6
C-O: CSCOC(=O)[CH]S + [OH] (hydroxyl radical); 333.9
C-S: [CH3] (methyl radical) + O=C(OC[S])C(O)S; 307.9
C-S: C[S] + [CH2]OC(=O)C(O)S; 302.7
C-S: CSCOC(=O)[CH]O + [SH] (sulfanyl radical); 245.9

Cc1nccc(Cc2ccccc2)n1:

C-H: Cc1nc[c]c(Cc2ccccc2)n1 + [H] (hydrogen atom); 478.5
C-H: Cc1nccc(Cc2cc[c]cc2)n1 + [H] (hydrogen atom); 472.3
C-H: Cc1nccc(Cc2[c]cccc2)n1 + [H] (hydrogen atom); 470.7
C-H: Cc1nccc(Cc2c[c]ccc2)n1 + [H] (hydrogen atom); 470.7
C-H: Cc1n[c]cc(Cc2ccccc2)n1 + [H] (hydrogen atom); 444.6
C-C: [CH3] (methyl radical) + [c]1nccc(Cc2ccccc2)n1; 427.9
C-C: [CH2]c1ccnc(C)n1 + [c]1ccccc1 (phenyl radical); 388.1
C-H: [CH2]c1nccc(Cc2ccccc2)n1 + [H] (hydrogen atom); 386.1
C-C: Cc1n[c]ccn1 + [CH2]c1ccccc1 (benzyl radical); 363.4
C-H: Cc1nccc([CH]c2ccccc2)n1 + [H] (hydrogen atom); 343.6

CC(=O)c1ccc(Cl)cc1C(F)(F)F:

C-F: CC(=O)c1ccc(Cl)cc1[C](F)F + [F] (fluorine atom); 495.1
C-H: CC(=O)c1ccc(Cl)[c]c1C(F)(F)F + [H] (hydrogen atom); 483.6
C-H: CC(=O)c1c[c]c(Cl)cc1C(F)(F)F + [H] (hydrogen atom); 480.8
C-H: CC(=O)c1[c]cc(Cl)cc1C(F)(F)F + [H] (hydrogen atom); 471.6
C-C: CC(=O)c1[c]cc(Cl)cc1 + F[C](F)F; 429.1
C-Cl: CC(=O)c1cc[c]cc1C(F)(F)F + [Cl] (chlorine atom); 404.4
C-H: [CH2]C(=O)c1ccc(Cl)cc1C(F)(F)F + [H] (hydrogen atom); 398.3
C-C: C[C]=O (acetyl radical) + FC(F)(F)c1[c]ccc(Cl)c1; 391.4
C-C: [CH3] (methyl radical) + O=[C]c1ccc(Cl)cc1C(F)(F)F; 346.6